## Conformers (calculated, isolated molecules, atoms numbered as in the SMILES, hydrogens last, ±0.1 kcal/mol)

### CS(=O)(=O)[C@H]1S[C@@H](Br)CCNC[C@@]1(C=O)B(O)O

conformer	shape	energy above the lowest (kcal/mol)
1	C1-S2-C5-S6 78°; C12-C13-C14-O15 -94°; C12-C13-B16-O17 16°; C13-B16-O17-H32 179°; C13-B16-O18-H33 -15°; hydrogen bond O18-H···O3 1.95 Å	0.00
2	C1-S2-C5-S6 68°; C12-C13-C14-O15 -118°; C12-C13-B16-O17 -153°; C13-B16-O17-H32 -21°; C13-B16-O18-H33 179°; hydrogen bond O17-H···O3 1.95 Å	2.03
3	C1-S2-C5-S6 178°; C12-C13-C14-O15 -118°; C12-C13-B16-O17 -130°; C13-B16-O17-H32 -178°; C13-B16-O18-H33 171°	4.23
4	C1-S2-C5-S6 64°; C12-C13-C14-O15 -71°; C12-C13-B16-O17 -129°; C13-B16-O17-H32 -178°; C13-B16-O18-H33 175°	5.37

### NC/C=C/C=C\C1CC1

conformer	shape	energy above the lowest (kcal/mol)
1	H10-N1-C2-C3 -59°; N1-C2-C3-C4 -1°; C3-C4-C5-C6 -179°; C5-C6-C7-C8 -145°	0.00
2	H10-N1-C2-C3 66°; N1-C2-C3-C4 -125°; C3-C4-C5-C6 -179°; C5-C6-C7-C8 -146°	0.06
3	H10-N1-C2-C3 -53°; N1-C2-C3-C4 116°; C3-C4-C5-C6 -179°; C5-C6-C7-C8 -146°	0.08
4	H10-N1-C2-C3 176°; N1-C2-C3-C4 -6°; C3-C4-C5-C6 -179°; C5-C6-C7-C8 -146°	0.39
5	H10-N1-C2-C3 -59°; N1-C2-C3-C4 0°; C3-C4-C5-C6 180°; C5-C6-C7-C8 -36°	1.31